Computed reaction thermochemistry (isolated molecules, 298.15 K, machine-learned potential, ±0.5 kcal/mol):

reaction: heat of reaction (kcal/mol)
- CC(N)=O (acetamide) + CN=C=S -> NC(=O)CN=C=S + C (methane): -2.8
- N (ammonia) + O=C(O)CN=C=S -> NC(=O)CN=C=S + O (water): -3.2
- CCN=C=S + NC=O (formamide) -> NC(=O)CN=C=S + C (methane): -6.8
- NC(=O)C(Cl)N=C=S + Cl (hydrogen chloride) -> NC(=O)CN=C=S + ClCl (chlorine): 24.3
- CCN=C=S + CN (methylamine) -> NCCN=C=S + C (methane): -5.8
- NC(Cl)CN=C=S + Cl (hydrogen chloride) -> NCCN=C=S + ClCl (chlorine): 33.5
- CCN (ethylamine) + CN=C=S -> NCCN=C=S + C (methane): -5.9
- NCC(Cl)N=C=S + Cl (hydrogen chloride) -> NCCN=C=S + ClCl (chlorine): 29.1
- Nc1ccc(C(Cl)N=C=S)cc1 + Cl (hydrogen chloride) -> Nc1ccc(CN=C=S)cc1 + ClCl (chlorine): 27.9
- Nc1ccc(CN=C=S)c(Cl)c1 + Cl (hydrogen chloride) -> Nc1ccc(CN=C=S)cc1 + ClCl (chlorine): 29.7
- CN=C=S + Cc1ccc(N)cc1 -> Nc1ccc(CN=C=S)cc1 + C (methane): -4.2
- Nc1ccc(CN=C=S)c([N+](=O)[O-])c1 + O (water) -> Nc1ccc(CN=C=S)cc1 + O[N+](=O)[O-] (nitric acid): 28.1
- Nc1ccc(CN=C=S)cc1Cl + Cl (hydrogen chloride) -> Nc1ccc(CN=C=S)cc1 + ClCl (chlorine): 30.1
- Nc1ccc(CN=C=S)cc1[N+](=O)[O-] + O (water) -> Nc1ccc(CN=C=S)cc1 + O[N+](=O)[O-] (nitric acid): 31.8